Conformers (computed, gas phase, atoms numbered as in the SMILES, hydrogens last, ±0.1 kcal/mol)

**OB(O)c1c[nH]c(/C=C\Cc2ccncc2)c1**

{"conformer": "1", "shape": "H18-O1-B2-O3 177°; O1-B2-O3-H19 -1°; O1-B2-C4-C5 -7°; N6-C7-C8-C9 -158°; C8-C9-C10-C11 -97°", "delta_e_kcal_per_mol": 0.00}
{"conformer": "2", "shape": "H18-O1-B2-O3 0°; O1-B2-O3-H19 178°; O1-B2-C4-C5 175°; N6-C7-C8-C9 -175°; C8-C9-C10-C11 173°", "delta_e_kcal_per_mol": 0.63}
{"conformer": "3", "shape": "H18-O1-B2-O3 0°; O1-B2-O3-H19 0°; O1-B2-C4-C5 -178°; N6-C7-C8-C9 -16°; C8-C9-C10-C11 81°", "delta_e_kcal_per_mol": 1.62}
{"conformer": "4", "shape": "H18-O1-B2-O3 0°; O1-B2-O3-H19 0°; O1-B2-C4-C5 -179°; N6-C7-C8-C9 160°; C8-C9-C10-C11 99°", "delta_e_kcal_per_mol": 1.72}

**O=[N+]([O-])c1ccc(/C=C/[C@@H]2C[C@H]2[N+](=O)[O-])cc1**

{"conformer": "1", "shape": "O1-N2-C4-C5 0°; C6-C7-C8-C9 166°; C8-C9-C10-C11 -149°; C11-C12-N13-O14 -150°", "delta_e_kcal_per_mol": 0.00}
{"conformer": "2", "shape": "O1-N2-C4-C5 -1°; C6-C7-C8-C9 159°; C8-C9-C10-C11 -24°; C11-C12-N13-O14 -149°", "delta_e_kcal_per_mol": 0.69}
{"conformer": "3", "shape": "O1-N2-C4-C5 -180°; C6-C7-C8-C9 15°; C8-C9-C10-C11 -19°; C11-C12-N13-O14 32°", "delta_e_kcal_per_mol": 0.80}

**CS[C@@H]1CC[C@@H](N(C)[C@@H](C)C(F)(F)F)CO1**

{"conformer": "1", "shape": "C1-S2-C3-C4 -176°; C5-C6-N7-C8 -168°; C6-N7-C9-C10 158°; N7-C9-C11-F12 47°; S2 on C3 equatorial; N7 on C6 equatorial", "delta_e_kcal_per_mol": 0.00}
{"conformer": "2", "shape": "C1-S2-C3-C4 -175°; C5-C6-N7-C8 -156°; C6-N7-C9-C10 103°; N7-C9-C11-F12 58°; S2 on C3 equatorial; N7 on C6 equatorial", "delta_e_kcal_per_mol": 0.14}
{"conformer": "3", "shape": "C1-S2-C3-C4 -174°; C5-C6-N7-C8 -35°; C6-N7-C9-C10 97°; N7-C9-C11-F12 176°; S2 on C3 equatorial; N7 on C6 equatorial", "delta_e_kcal_per_mol": 0.38}
{"conformer": "4", "shape": "C1-S2-C3-C4 62°; C5-C6-N7-C8 40°; C6-N7-C9-C10 -64°; N7-C9-C11-F12 170°; S2 on C3 equatorial; N7 on C6 equatorial", "delta_e_kcal_per_mol": 0.67}
{"conformer": "5", "shape": "C1-S2-C3-C4 -176°; C5-C6-N7-C8 83°; C6-N7-C9-C10 154°; N7-C9-C11-F12 175°; S2 on C3 equatorial; N7 on C6 equatorial", "delta_e_kcal_per_mol": 1.22}

**CO[C@@H](CC=O)CC(F)F**

{"conformer": "1", "shape": "C1-O2-C3-C4 142°; O2-C3-C4-C5 -73°; C3-C4-C5-O6 -10°; O2-C3-C7-C8 -59°; C3-C7-C8-F9 -74°", "delta_e_kcal_per_mol": 0.00}
{"conformer": "2", "shape": "C1-O2-C3-C4 82°; O2-C3-C4-C5 62°; C3-C4-C5-O6 124°; O2-C3-C7-C8 62°; C3-C7-C8-F9 61°", "delta_e_kcal_per_mol": 0.51}
{"conformer": "3", "shape": "C1-O2-C3-C4 71°; O2-C3-C4-C5 179°; C3-C4-C5-O6 72°; O2-C3-C7-C8 -60°; C3-C7-C8-F9 -74°", "delta_e_kcal_per_mol": 1.42}
{"conformer": "4", "shape": "C1-O2-C3-C4 83°; O2-C3-C4-C5 65°; C3-C4-C5-O6 106°; O2-C3-C7-C8 -174°; C3-C7-C8-F9 -54°", "delta_e_kcal_per_mol": 1.42}
{"conformer": "5", "shape": "C1-O2-C3-C4 -56°; O2-C3-C4-C5 -51°; C3-C4-C5-O6 125°; O2-C3-C7-C8 57°; C3-C7-C8-F9 65°", "delta_e_kcal_per_mol": 1.49}

**CC(=O)O/C=C(/O)CO**

{"conformer": "1", "shape": "C1-C2-O4-C5 180°; C2-O4-C5-C6 176°; C5-C6-O7-H14 160°; C5-C6-C8-O9 -140°; C6-C8-O9-H17 75°; hydrogen bond O7-H···O9 2.15 Å", "delta_e_kcal_per_mol": 0.00}
{"conformer": "2", "shape": "C1-C2-O4-C5 -174°; C2-O4-C5-C6 -67°; C5-C6-O7-H14 -149°; C5-C6-C8-O9 112°; C6-C8-O9-H17 -66°; hydrogen bond O9-H···O3 2.20 Å", "delta_e_kcal_per_mol": 0.04}
{"conformer": "3", "shape": "C1-C2-O4-C5 -180°; C2-O4-C5-C6 -177°; C5-C6-O7-H14 -160°; C5-C6-C8-O9 140°; C6-C8-O9-H17 -75°; hydrogen bond O7-H···O9 2.15 Å", "delta_e_kcal_per_mol": 0.28}
{"conformer": "4", "shape": "C1-C2-O4-C5 180°; C2-O4-C5-C6 -178°; C5-C6-O7-H14 -6°; C5-C6-C8-O9 122°; C6-C8-O9-H17 53°", "delta_e_kcal_per_mol": 1.10}
{"conformer": "5", "shape": "C1-C2-O4-C5 174°; C2-O4-C5-C6 66°; C5-C6-O7-H14 -165°; C5-C6-C8-O9 144°; C6-C8-O9-H17 -75°; hydrogen bond O7-H···O9 2.10 Å", "delta_e_kcal_per_mol": 1.59}

**NS(=O)(=O)[C@@H]1C[C@@H](/C=N/c2cnncn2)C[C@@H]1CCO**

{"conformer": "1", "shape": "H21-N1-S2-O3 -126°; N1-S2-C5-C6 -62°; C6-C7-C8-N9 7°; C8-N9-C10-C11 145°; C16-C17-C18-C19 167°; hydrogen bond O20-H···O3 1.99 Å", "delta_e_kcal_per_mol": 0.00}
{"conformer": "2", "shape": "H21-N1-S2-O3 -27°; N1-S2-C5-C6 58°; C6-C7-C8-N9 11°; C8-N9-C10-C11 142°; C16-C17-C18-C19 -26°; hydrogen bond N1-H···O20 2.01 Å; hydrogen bond O20-H···O4 1.97 Å", "delta_e_kcal_per_mol": 1.90}
{"conformer": "3", "shape": "H21-N1-S2-O3 -7°; N1-S2-C5-C6 65°; C6-C7-C8-N9 6°; C8-N9-C10-C11 143°; C16-C17-C18-C19 156°; hydrogen bond O20-H···O4 1.95 Å", "delta_e_kcal_per_mol": 2.16}
{"conformer": "4", "shape": "H21-N1-S2-O3 2°; N1-S2-C5-C6 -59°; C6-C7-C8-N9 -114°; C8-N9-C10-C11 145°; C16-C17-C18-C19 174°", "delta_e_kcal_per_mol": 2.55}
{"conformer": "5", "shape": "H21-N1-S2-O3 -133°; N1-S2-C5-C6 -167°; C6-C7-C8-N9 120°; C8-N9-C10-C11 -144°; C16-C17-C18-C19 161°", "delta_e_kcal_per_mol": 2.87}